Bond lengths and angles, computed (isolated molecules, atoms numbered as in the SMILES, hydrogens last):

N[C@H]1NC(=O)[C@@H]1c1ccc([N+](=O)[O-])cc1:

bond: length (Å)
N1-C2: 1.427
C2-N3: 1.480
N3-C4: 1.369
C4=O5: 1.202
C4-C6: 1.539
C6-C7: 1.498
C7:C8: 1.397
C8:C9: 1.386
C9:C10: 1.387
C10-N11: 1.468
N11=O12: 1.222
N11-O13: 1.223
C10:C14: 1.385
C14:C15: 1.390
C6-C2: 1.551
C15:C7: 1.394

angle: value (degrees)
N1-C2-N3: 119.2
N1-C2-C6: 116.1
N3-C2-C6: 87.0
C2-N3-C4: 95.0
N3-C4-O5: 132.9
N3-C4-C6: 91.5
O5-C4-C6: 135.6
C4-C6-C7: 118.3
C4-C6-C2: 85.7
C7-C6-C2: 118.0
C6-C7-C8: 119.3
C6-C7-C15: 121.1
C8-C7-C15: 119.6
C7-C8-C9: 120.7

Cc1cccc(C(=O)NCC2CC2)c1:

bond: length (Å)
C1-C2: 1.503
C2:C3: 1.395
C3:C4: 1.390
C4:C5: 1.390
C5:C6: 1.394
C6-C7: 1.498
C7=O8: 1.221
C7-N9: 1.360
N9-C10: 1.453
C10-C11: 1.504
C11-C12: 1.502
C12-C13: 1.505
C6:C14: 1.393
C14:C2: 1.392
C13-C11: 1.501

angle: value (degrees)
C1-C2-C3: 120.9
C1-C2-C14: 120.6
C3-C2-C14: 118.4
C2-C3-C4: 120.8
C3-C4-C5: 120.2
C4-C5-C6: 119.7
C5-C6-C7: 123.3
C5-C6-C14: 119.6
C7-C6-C14: 117.1
C6-C7-O8: 121.5
C6-C7-N9: 115.7
O8-C7-N9: 122.8
C7-N9-C10: 121.3
N9-C10-C11: 113.1

FC(F)(F)[C@H]1CCC[C@H]2CCCC[C@H]2N1:

bond: length (Å)
F1-C2: 1.341
C2-F3: 1.331
C2-F4: 1.343
C2-C5: 1.518
C5-C6: 1.530
C6-C7: 1.530
C7-C8: 1.530
C8-C9: 1.537
C9-C10: 1.530
C10-C11: 1.523
C11-C12: 1.524
C12-C13: 1.522
C13-C14: 1.529
C14-N15: 1.467
N15-C5: 1.451
C14-C9: 1.535

angle: value (degrees)
F1-C2-F3: 107.1
F1-C2-F4: 107.0
F1-C2-C5: 111.4
F3-C2-F4: 107.3
F3-C2-C5: 112.4
F4-C2-C5: 111.3
C2-C5-C6: 110.5
C2-C5-N15: 107.5
C6-C5-N15: 116.7
C5-C6-C7: 114.2
C6-C7-C8: 113.7
C7-C8-C9: 117.2
C8-C9-C10: 109.3
C8-C9-C14: 113.7

FC(F)(F)[C@H]1CCC[C@H]2CCCC[C@@H]2N1:

bond: length (Å)
F1-C2: 1.340
C2-F3: 1.340
C2-F4: 1.343
C2-C5: 1.523
C5-C6: 1.525
C6-C7: 1.528
C7-C8: 1.527
C8-C9: 1.528
C9-C10: 1.530
C10-C11: 1.521
C11-C12: 1.522
C12-C13: 1.522
C13-C14: 1.526
C14-N15: 1.467
N15-C5: 1.445
C14-C9: 1.533

angle: value (degrees)
F1-C2-F3: 107.2
F1-C2-F4: 106.7
F1-C2-C5: 113.1
F3-C2-F4: 107.0
F3-C2-C5: 111.5
F4-C2-C5: 111.0
C2-C5-C6: 110.4
C2-C5-N15: 113.0
C6-C5-N15: 112.9
C5-C6-C7: 112.8
C6-C7-C8: 112.9
C7-C8-C9: 117.6
C8-C9-C10: 108.7
C8-C9-C14: 114.0